# Computed enthalpies of homolysis (gas phase, 298.15 K, some bonds left out, ±0.5 kcal/mol)

## O=[N+]([O-])C1CCSN1

bond: radicals formed | enthalpy of homolysis (kcal/mol)
- C-N: O=[N+][O-] + [CH]1CCSN1 | 56.2
- N-H: O=[N+]([O-])C1CCS[N]1 + hydrogen atom, [H] | 77.8
- C-H: O=[N+]([O-])[C]1CCSN1 + hydrogen atom, [H] | 83.3
- C-H: O=[N+]([O-])C1C[CH]SN1 + hydrogen atom, [H] | 90.0
- C-H: O=[N+]([O-])C1[CH]CSN1 + hydrogen atom, [H] | 98.4

## O=[N+]([O-])C1CNCO1

- C-N: O=[N+][O-] + [CH]1CNCO1 | 60.8
- C-H: O=[N+]([O-])[C]1CNCO1 + hydrogen atom, [H] | 94.1
- N-H: O=[N+]([O-])C1C[N]CO1 + hydrogen atom, [H] | 94.8
- C-H: O=[N+]([O-])C1[CH]NCO1 + hydrogen atom, [H] | 94.9
- C-H: O=[N+]([O-])C1CN[CH]O1 + hydrogen atom, [H] | 96.7

## O=[N+]([O-])C1NCCCS1

- C-N: O=[N+][O-] + [CH]1NCCCS1 | 51.2
- C-H: O=[N+]([O-])C1N[CH]CCS1 + hydrogen atom, [H] | 93.7
- C-H: O=[N+]([O-])C1NCC[CH]S1 + hydrogen atom, [H] | 94.4
- N-H: O=[N+]([O-])C1[N]CCCS1 + hydrogen atom, [H] | 98.1
- C-H: O=[N+]([O-])C1NC[CH]CS1 + hydrogen atom, [H] | 100.4

## O=[N+]([O-])C1NCCO1

- C-N: O=[N+][O-] + [CH]1NCCO1 | 58.8
- C-H: O=[N+]([O-])[C]1NCCO1 + hydrogen atom, [H] | 86.7
- C-H: O=[N+]([O-])C1N[CH]CO1 + hydrogen atom, [H] | 94.5
- N-H: O=[N+]([O-])C1[N]CCO1 + hydrogen atom, [H] | 96.5
- C-H: O=[N+]([O-])C1NC[CH]O1 + hydrogen atom, [H] | 96.8